Calculated bond dissociation enthalpy by substituent (isolated molecules, 298.15 K, ±0.5 kcal/mol):

substituent	molecule	product	bond dissociation enthalpy (kcal/mol)
dimethylamino	COc1cccnc1N(C)C	COc1[c]ccnc1N(C)C + [H]	111.7
amino	COc1cccnc1N	COc1[c]ccnc1N + [H]	112.4
hydroxymethyl	COc1cccnc1CO	COc1[c]ccnc1CO + [H]	112.4
acetoxy	COc1cccnc1OC(C)=O	COc1[c]ccnc1OC(C)=O + [H]	112.8
nitro	COc1cccnc1[N+](=O)[O-]	COc1[c]ccnc1[N+](=O)[O-] + [H]	113.1

substituent	molecule	product	bond dissociation enthalpy (kcal/mol)
cyclobutyl	COC(O)(S)CC1CCC1	COC(O)(S)[CH]C1CCC1 + [H]	96.6
ethyl	CCCC(O)(S)OC	CC[CH]C(O)(S)OC + [H]	98.1
nitro	COC(O)(S)C[N+](=O)[O-]	COC(O)(S)[CH][N+](=O)[O-] + [H]	99.5
propargyl	C#CCCC(O)(S)OC	C#CC[CH]C(O)(S)OC + [H]	99.8
H	COC(C)(O)S	[CH2]C(O)(S)OC + [H]	102.6

substituent	molecule	product	bond dissociation enthalpy (kcal/mol)
H	CC(=O)CCC(=O)O	C[C]=O + [CH2]CC(=O)O	85.1
hydroxymethyl	O=C(O)CCC(=O)CCO	[CH2]CC(=O)O + O=[C]CCO	85.5
oxiranyl	O=C(O)CCC(=O)CC1CO1	[CH2]CC(=O)O + O=[C]CC1CO1	86.1
carboxymethyl	O=C(O)CCC(=O)CCC(=O)O	[CH2]CC(=O)O + O=[C]CCC(=O)O	87.5
hydroxy	O=C(O)CCC(=O)CO	[CH2]CC(=O)O + O=[C]CO	88.1